Electron affinities of radicals, calculated (gas phase, 298.15 K, from a machine-learned potential, ±0.03 eV):

| radical | anion | electron affinity (eV) |
| --- | --- | --- |
| OCC1CCCC(c2ccccc2)[N]1 | OCC1CCCC(c2ccccc2)[N-]1 | 1.653 |
| [O]CC1CCCC(c2ccccc2)N1 | [O-]CC1CCCC(c2ccccc2)N1 | 2.158 |